Computed electron affinities of radicals (isolated molecules, 298.15 K, ±0.5 kcal/mol)

{"radical": "[NH]CN1CCOC(F)C1", "anion": "[NH-]CN1CCOC(F)C1", "electron_affinity_kcal_per_mol": 30.2}
{"radical": "COc1cccc2c1[N]C(C1CC1)=C2", "anion": "COc1cccc2cc(C3CC3)[n-]c12", "electron_affinity_kcal_per_mol": 55.4}
{"radical": "O=C[C](C=CCCl)Cc1ccccc1", "anion": "O=C[C-](C=CCCl)Cc1ccccc1", "electron_affinity_kcal_per_mol": 55.6}
{"radical": "C#CC1=Nc2ccc(F)cc2[N]1", "anion": "C#Cc1nc2ccc(F)cc2[n-]1", "electron_affinity_kcal_per_mol": 79.8}
{"radical": "COc1cncc(C([O])=O)c1", "anion": "COc1cncc(C(=O)[O-])c1", "electron_affinity_kcal_per_mol": 88.9}